Bond dissociation enthalpies, calculated (isolated molecules, 298.15 K, ±0.5 kcal/mol):

Clc1cncc(Br)c1

bond  radicals formed                         bond dissociation enthalpy (kcal/mol)
C-H   Clc1[c]c(Br)cnc1 + [H] (hydrogen atom)  115.3
C-H   Clc1cn[c]c(Br)c1 + [H] (hydrogen atom)  109.4
C-H   Clc1[c]ncc(Br)c1 + [H] (hydrogen atom)  109.3
C-Cl  [Cl] (chlorine atom) + Brc1c[c]cnc1     95.8
C-Br  Clc1c[c]cnc1 + [Br] (bromine atom)      81.1

Sc1nccc(C2CC2)n1

bond  radicals formed                              bond dissociation enthalpy (kcal/mol)
C-H   Sc1nc[c]c(C2CC2)n1 + [H] (hydrogen atom)     115.0
C-C   Sc1n[c]ccn1 + [CH]1CC1                       112.2
C-H   Sc1nccc(C2[CH]C2)n1 + [H] (hydrogen atom)    109.4
C-H   Sc1n[c]cc(C2CC2)n1 + [H] (hydrogen atom)     107.1
C-H   Sc1nccc([C]2CC2)n1 + [H] (hydrogen atom)     102.6
S-H   [S]c1nccc(C2CC2)n1 + [H] (hydrogen atom)     89.5
C-S   [SH] (sulfanyl radical) + [c]1nccc(C2CC2)n1  87.0

CC(=O)c1ccc2ccc(F)nc2c1

bond  radicals formed                                    bond dissociation enthalpy (kcal/mol)
C-F   CC(=O)c1ccc2cc[c]nc2c1 + [F] (fluorine atom)       126.0
C-H   CC(=O)c1ccc2c[c]c(F)nc2c1 + [H] (hydrogen atom)    115.1
C-H   CC(=O)c1[c]c2nc(F)ccc2cc1 + [H] (hydrogen atom)    114.3
C-H   CC(=O)c1[c]cc2ccc(F)nc2c1 + [H] (hydrogen atom)    113.7
C-H   CC(=O)c1ccc2[c]cc(F)nc2c1 + [H] (hydrogen atom)    113.6
C-H   CC(=O)c1c[c]c2ccc(F)nc2c1 + [H] (hydrogen atom)    113.0
C-C   C[C]=O (acetyl radical) + Fc1ccc2cc[c]cc2n1        98.1
C-H   [CH2]C(=O)c1ccc2ccc(F)nc2c1 + [H] (hydrogen atom)  96.6
C-C   [CH3] (methyl radical) + O=[C]c1ccc2ccc(F)nc2c1    85.8

COCNC(=O)CC=O

bond  radicals formed                           bond dissociation enthalpy (kcal/mol)
N-H   COC[N]C(=O)CC=O + [H] (hydrogen atom)     111.0
C-N   COC[NH] + O=[C]CC=O                       99.3
C-H   [CH2]OCNC(=O)CC=O + [H] (hydrogen atom)   98.0
C-N   [CH2]OC + [NH]C(=O)CC=O                   98.0
C-H   CO[CH]NC(=O)CC=O + [H] (hydrogen atom)    94.2
C-H   COCNC(=O)[CH]C=O + [H] (hydrogen atom)    92.0
C-H   COCNC(=O)C[C]=O + [H] (hydrogen atom)     90.1
C-O   [CH3] (methyl radical) + [O]CNC(=O)CC=O   84.4
C-O   C[O] (methoxy radical) + [CH2]NC(=O)CC=O  81.8
C-C   COCN[C]=O + [CH2]C=O                      80.5
C-C   [CH2]C(=O)NCOC + [CH]=O (formyl radical)  79.8

COc1cc(C#N)n[nH]1

bond  radicals formed                              bond dissociation enthalpy (kcal/mol)
C-C   COc1c[c]n[nH]1 + [C]#N                       136.5
C-H   COc1[c]c(C#N)n[nH]1 + [H] (hydrogen atom)    122.3
C-O   C[O] (methoxy radical) + N#Cc1c[c][nH]n1     108.6
C-H   [CH2]Oc1cc(C#N)n[nH]1 + [H] (hydrogen atom)  99.8
N-H   COC1=CC(C#N)=N[N]1 + [H] (hydrogen atom)     96.6
C-O   [CH3] (methyl radical) + N#Cc1cc([O])[nH]n1  58.6

COc1cccc(SCC2CCNC2)c1

bond  radicals formed                                  bond dissociation enthalpy (kcal/mol)
C-H   COc1[c]ccc(SCC2CCNC2)c1 + [H] (hydrogen atom)    113.9
C-H   COc1cc[c]c(SCC2CCNC2)c1 + [H] (hydrogen atom)    112.7
C-H   COc1c[c]cc(SCC2CCNC2)c1 + [H] (hydrogen atom)    112.4
C-H   COc1[c]c(SCC2CCNC2)ccc1 + [H] (hydrogen atom)    111.9
C-O   C[O] (methoxy radical) + [c]1cccc(SCC2CCNC2)c1   101.8
C-H   [CH2]Oc1cccc(SCC2CCNC2)c1 + [H] (hydrogen atom)  97.8
C-H   COc1cccc(SCC2[CH]CNC2)c1 + [H] (hydrogen atom)   97.5
C-H   COc1cccc(SC[C]2CCNC2)c1 + [H] (hydrogen atom)    96.5
C-H   COc1cccc(S[CH]C2CCNC2)c1 + [H] (hydrogen atom)   93.5
N-H   COc1cccc(SCC2CC[N]C2)c1 + [H] (hydrogen atom)    92.1
C-H   COc1cccc(SCC2C[CH]NC2)c1 + [H] (hydrogen atom)   90.6
C-H   COc1cccc(SCC2[CH]NCC2)c1 + [H] (hydrogen atom)   90.5
C-S   COc1c[c]ccc1 + [S]CC1CCNC1                       86.9
C-C   [CH2]Sc1cccc(OC)c1 + [CH]1CCNC1                  80.4
C-S   COc1cccc([S])c1 + [CH2]C1CCNC1                   68.0
C-O   [CH3] (methyl radical) + [O]c1cccc(SCC2CCNC2)c1  65.4

CCC1CC(Br)OC1=O

bond  radicals formed                              bond dissociation enthalpy (kcal/mol)
C-H   [CH2]CC1CC(Br)OC1=O + [H] (hydrogen atom)    101.6
C-H   C[CH]C1CC(Br)OC1=O + [H] (hydrogen atom)     99.7
C-H   CCC1C[C](Br)OC1=O + [H] (hydrogen atom)      98.3
C-H   CCC1[CH]C(Br)OC1=O + [H] (hydrogen atom)     97.9
C-H   CC[C]1CC(Br)OC1=O + [H] (hydrogen atom)      91.8
C-C   [CH3] (methyl radical) + [CH2]C1CC(Br)OC1=O  90.7
C-C   [CH2]C (ethyl radical) + O=C1[CH]CC(Br)O1    85.4
C-Br  CCC1C[CH]OC1=O + [Br] (bromine atom)         68.9

CC(=O)NCC(=O)OCCc1ccccc1

bond  radicals formed                                       bond dissociation enthalpy (kcal/mol)
C-H   CC(=O)NCC(=O)OCCc1cc[c]cc1 + [H] (hydrogen atom)      113.0
C-H   CC(=O)NCC(=O)OCCc1c[c]ccc1 + [H] (hydrogen atom)      112.8
C-H   CC(=O)NCC(=O)OCCc1[c]cccc1 + [H] (hydrogen atom)      112.0
N-H   CC(=O)[N]CC(=O)OCCc1ccccc1 + [H] (hydrogen atom)      108.7
C-C   [CH2]COC(=O)CNC(C)=O + [c]1ccccc1 (phenyl radical)    104.2
C-O   CC(=O)NC[C]=O + [O]CCc1ccccc1                         102.1
C-H   CC(=O)NCC(=O)O[CH]Cc1ccccc1 + [H] (hydrogen atom)     100.3
C-H   [CH2]C(=O)NCC(=O)OCCc1ccccc1 + [H] (hydrogen atom)    98.6
C-N   C[C]=O (acetyl radical) + [NH]CC(=O)OCCc1ccccc1       96.9
C-O   CC(=O)NCC([O])=O + [CH2]Cc1ccccc1                     92.9
C-N   CC([NH])=O + [CH2]C(=O)OCCc1ccccc1                    92.4
C-H   CC(=O)NCC(=O)OC[CH]c1ccccc1 + [H] (hydrogen atom)     90.1
C-C   [CH3] (methyl radical) + O=[C]NCC(=O)OCCc1ccccc1      89.1
C-C   [CH2]NC(C)=O + O=[C]OCCc1ccccc1                       87.6
C-H   CC(=O)N[CH]C(=O)OCCc1ccccc1 + [H] (hydrogen atom)     84.3
C-C   [CH2]OC(=O)CNC(C)=O + [CH2]c1ccccc1 (benzyl radical)  78.6